Heats of reaction (computed, gas phase, 298.15 K, machine-learned potential, ±0.7 kcal/mol)

reaction: heat of reaction (kcal/mol)
- CCP(C)Nc1nnns1 + chlorine, ClCl -> CCP(CCl)Nc1nnns1 + hydrogen chloride, Cl: -26.0
- CCP(C)Nc1nnns1 + methane, C -> ethane, CC + CP(C)Nc1nnns1: 2.2
- CCP(C)Nc1nnns1 + chlorine, ClCl -> CP(CCCl)Nc1nnns1 + hydrogen chloride, Cl: -27.4